**Bonds broken and formed, computed (gas phase, 298.15 K, bond dissociation enthalpies in kJ/mol, ±2 kJ/mol)**

O=Cc1ccc(Cl)nc1 + water, O -> O=C(O)c1ccc(Cl)nc1 + hydrogen, [H][H]: ΔH -17.6 kJ/mol
  broken: C-H in O=Cc1ccc(Cl)nc1 382.2, O-H in water, O 496.4
  formed: C-O in O=C(O)c1ccc(Cl)nc1 460.8, H-H in hydrogen, [H][H] 435.4